Tautomers (computed, gas phase, 298.15 K, ±1.4 to 3 kJ/mol)

tautomer A	tautomer B	ΔH (A to B) (kJ/mol)	ΔG (A to B) (kJ/mol)
CC(=NO)B(O)O	CC(N=O)B(O)O	82.4	82.6
COC(=O)C=CCC(=O)CCc1ccccc1	COC(=O)CC=CC(=O)CCc1ccccc1	5.4	3.3
COC(O)=CC=CC(O)=CCc1ccccc1	COC(=O)CC=CC(=O)CCc1ccccc1	-118.6	-118.8
COC(O)=CC=CC(=O)CCc1ccccc1	COC(=O)CC=CC(=O)CCc1ccccc1	-72.7	-72.9
COC(=O)CC=CC(O)=CCc1ccccc1	COC(=O)CC=CC(=O)CCc1ccccc1	-37.1	-37.1
C=CC1CCCCC1NC(=C)O	C=CC1CCCCC1NC(C)=O	-103.5	-108.2
C=CC1CCCCC1N=C(C)O	C=CC1CCCCC1NC(C)=O	-58.0	-60.4
N=CC(c1ccccc1)C1CC1	NC=C(c1ccccc1)C1CC1	-12.7	-11.7